Geometry of C[C@@H](Nc1nsc(O)n1)c1ccc2cc(S(N)(=O)=O)ccc2c1, C14H14N4O3S2 (calculated, gas phase, Å, at the energy minimum)

Rotational constants (GHz): 0.421, 0.096, 0.087

37
C[C@@H](Nc1nsc(O)n1)c1ccc2cc(S(N)(=O)=O)ccc2c1
N -3.1479 -1.8086 0.3615
C 0.6400 0.6403 -1.0121
C 2.9140 0.2641 -0.1986
C 1.1774 -1.4751 0.0829
H 5.2492 4.0610 0.4527
H 3.6526 -0.3641 0.2799
C -3.4031 -0.7771 1.2182
H 2.6502 3.3229 -1.6520
H -2.0492 -3.6331 -1.2839
H -1.4169 0.8281 -1.6425
H -4.2856 -0.7720 4.7815
H 0.3196 2.5545 -1.9600
C 2.3320 2.3544 -1.2948
H 5.0866 2.8726 1.6314
N 4.7763 3.2138 0.7333
C 1.5866 -0.1976 -0.3720
H -3.6075 -3.0915 -1.9206
H 1.9009 -2.1122 0.5741
O 5.6789 0.9721 0.0754
N -3.6960 -1.0889 2.5274
O 5.3074 2.7651 -1.6205
S 4.9179 2.0661 -0.4380
C -3.9523 0.0265 3.1383
C -0.1137 -1.8945 -0.0948
C -2.5696 -2.8037 -1.7653
H -2.0978 -2.6314 -2.7303
S -3.8318 1.4087 2.1284
C 3.2635 1.5091 -0.6481
O -4.2775 0.1243 4.4257
C -1.0675 -1.0654 -0.7361
C -0.6875 0.1768 -1.1768
H -0.4098 -2.8718 0.2650
H -3.0578 -0.7484 -1.3925
C -2.4928 -1.5471 -0.9123
N -3.4112 0.4733 0.8179
H -2.9234 -2.6732 0.8252
C 1.0459 1.9221 -1.4674